Effects of one substituent (computed, isolated molecules, 298.15 K, ±0.018 to 0.04 eV):

**Bond dissociation enthalpy**

substituent: molecule | product | bond dissociation enthalpy (eV)
- carbamoyl: NC(=O)CCCS | NC(=O)CC[CH]S + [H] | 4.032
- benzyl: SCCCCc1ccccc1 | S[CH]CCCc1ccccc1 + [H] | 4.033
- hydroxymethyl: OCCCCS | OCCC[CH]S + [H] | 4.052
- cyanomethyl: N#CCCCCS | N#CCCC[CH]S + [H] | 4.053
- acetamido: CC(=O)NCCCS | CC(=O)NCC[CH]S + [H] | 4.054
- hydroxy: OCCCS | OCC[CH]S + [H] | 4.056
- dimethylamino: CN(C)CCCS | CN(C)CC[CH]S + [H] | 4.061
- amino: NCCCS | NCC[CH]S + [H] | 4.062
- fluoromethyl: FCCCCS | FCCC[CH]S + [H] | 4.064
- methyl: CCCCS | CCC[CH]S + [H] | 4.067
- cyclopropyl: SCCCC1CC1 | S[CH]CCC1CC1 + [H] | 4.069
- ethyl: CCCCCS | CCCC[CH]S + [H] | 4.069
- tert-butyl: CC(C)(C)CCCS | CC(C)(C)CC[CH]S + [H] | 4.071
- mercapto: SCCCS | S[CH]CCS + [H] | 4.071
- isopropyl: CC(C)CCCS | CC(C)CC[CH]S + [H] | 4.072
- carboxy: O=C(O)CCCS | O=C(O)CC[CH]S + [H] | 4.074
- aminomethyl: NCCCCS | NCCC[CH]S + [H] | 4.077
- H: CCCS | CC[CH]S + [H] | 4.077
- phenyl: SCCCc1ccccc1 | S[CH]CCc1ccccc1 + [H] | 4.082
- trifluoromethyl: FC(F)(F)CCCS | FC(F)(F)CC[CH]S + [H] | 4.082
- 2-oxopropyl: CC(=O)CCCCS | CC(=O)CCC[CH]S + [H] | 4.087
- methoxycarbonyl: COC(=O)CCCS | COC(=O)CC[CH]S + [H] | 4.089
- acetyl: CC(=O)CCCS | CC(=O)CC[CH]S + [H] | 4.089
- formyl: O=CCCCS | O=CCC[CH]S + [H] | 4.089
- fluoro: FCCCS | FCC[CH]S + [H] | 4.090
- acetoxy: CC(=O)OCCCS | CC(=O)OCC[CH]S + [H] | 4.092
- vinyl: C=CCCCS | C=CCC[CH]S + [H] | 4.096
- cyano: N#CCCCS | N#CCC[CH]S + [H] | 4.100
- methoxy: COCCCS | COCC[CH]S + [H] | 4.102
- ethynyl: C#CCCCS | C#CCC[CH]S + [H] | 4.104
- methylthio: CSCCCS | CSCC[CH]S + [H] | 4.107
- bromo: SCCCBr | S[CH]CCBr + [H] | 4.109
- chloro: SCCCCl | S[CH]CCCl + [H] | 4.110
- nitro: O=[N+]([O-])CCCS | O=[N+]([O-])CC[CH]S + [H] | 4.114
- methylsulfonyl: CS(=O)(=O)CCCS | CS(=O)(=O)CC[CH]S + [H] | 4.114

- trifluoromethoxy: CSCC#COC(F)(F)F | [CH2]SC + [C]#COC(F)(F)F | 4.925
- aminomethyl: CSCC#CCN | [CH2]SC + [C]#CCN | 5.007
- silyl: CSCC#C[SiH3] | [CH2]SC + [C]#C[SiH3] | 5.007
- ethyl: CCC#CCSC | [C]#CCC + [CH2]SC | 5.020
- H: C#CCSC | [C]#C + [CH2]SC | 5.039
- methoxymethyl: COCC#CCSC | [C]#CCOC + [CH2]SC | 5.040
- 4-pyridyl: CSCC#Cc1ccncc1 | [CH2]SC + [C]#Cc1ccncc1 | 5.043
- propargyl: C#CCC#CCSC | [C]#CCC#C + [CH2]SC | 5.057
- fluoromethyl: CSCC#CCF | [CH2]SC + [C]#CCF | 5.075
- chloromethyl: CSCC#CCCl | [CH2]SC + [C]#CCCl | 5.084

**Loss of carbon dioxide**

substituent: molecule | product | reaction enthalpy (eV)
- methoxycarbonyl: COC(=O)C(Nc1ccc([N+](=O)[O-])cc1)C(=O)O | COC(=O)CNc1ccc([N+](=O)[O-])cc1 + O=C=O | -0.444
- ethynyl: C#CC(Nc1ccc([N+](=O)[O-])cc1)C(=O)O | C#CCNc1ccc([N+](=O)[O-])cc1 + O=C=O | -0.375
- propargyl: C#CCC(Nc1ccc([N+](=O)[O-])cc1)C(=O)O | C#CCCNc1ccc([N+](=O)[O-])cc1 + O=C=O | -0.344
- methoxymethyl: COCC(Nc1ccc([N+](=O)[O-])cc1)C(=O)O | COCCNc1ccc([N+](=O)[O-])cc1 + O=C=O | -0.320
- H: O=C(O)CNc1ccc([N+](=O)[O-])cc1 | CNc1ccc([N+](=O)[O-])cc1 + O=C=O | -0.271
- acetamido: CC(=O)NC(Nc1ccc([N+](=O)[O-])cc1)C(=O)O | CC(=O)NCNc1ccc([N+](=O)[O-])cc1 + O=C=O | -0.222